Calculated conformers of Cc1ccc(/C=N\C[Si](C)(C)C)cc1 (isolated molecules, atoms numbered as in the SMILES, hydrogens last, ±0.004 eV):

conformer: shape, ΔE (eV)
1: C4-C5-C6-N7 43°; C6-N7-C8-Si9 -115°; N7-C8-Si9-C10 -61°, 0.000
2: C4-C5-C6-N7 45°; C6-N7-C8-Si9 -117°; N7-C8-Si9-C10 61°, 0.000
3: C4-C5-C6-N7 -57°; C6-N7-C8-Si9 -106°; N7-C8-Si9-C10 -61°, 0.003
4: C4-C5-C6-N7 126°; C6-N7-C8-Si9 -103°; N7-C8-Si9-C10 -178°, 0.003
5: C4-C5-C6-N7 -123°; C6-N7-C8-Si9 106°; N7-C8-Si9-C10 -178°, 0.003